Electron affinities of radicals, calculated (isolated molecules, 298.15 K, from a machine-learned potential, ±2 kJ/mol)

radical,anion,electron affinity (kJ/mol)
N#C[C]1CCCC(C2CC2)C1,N#C[C-]1CCCC(C2CC2)C1,124.9
C=NC(=O)[CH][SiH3],C=NC(=O)[CH-][SiH3],249.7